## Reaction energies, computed (isolated molecules, 298.15 K, ±0.019 to 0.04 eV)

reaction: reaction enthalpy (eV) | Gibbs energy of reaction (eV) | log10 K
O=C(CF)CF + chlorine, ClCl -> O=C(CF)C(F)Cl + hydrogen chloride, Cl: -1.187 | -1.157 | 19.6
O=C(CF)CF + water, O -> OC(O)(CF)CF: -0.430 | 0.092 | -1.6
NC(C1CCCCCCN1)S(N)(=O)=O + methane, C -> CC1CCCCCCN1 + NCS(N)(=O)=O: 0.256 | 0.113 | -1.9
NC(C1CCCCCCN1)S(N)(=O)=O + chlorine, ClCl -> NC(C1CC(Cl)CCCCN1)S(N)(=O)=O + hydrogen chloride, Cl: -1.347 | -1.342 | 22.7
FCCCBr + methane, C -> bromomethane, CBr + CCCF: 0.183 | 0.127 | -2.1
FCCCBr + methane, C -> bromoethane, CCBr + CCF: 0.104 | 0.017 | -0.3
C=CCc1cc(=O)c2ccccc2o1 + bromine, BrBr -> O=c1cc(CC(Br)CBr)oc2ccccc12: -1.282 | -0.752 | 12.7
C=CCc1cc(=O)c2ccccc2o1 + hydrogen chloride, Cl -> O=c1cc(CCCCl)oc2ccccc12: -0.688 | -0.198 | 3.3
C[Si](C)(C)C(Cc1ccc(N)cc1)C(=O)O + chlorine, ClCl -> C[Si](C)(C)C(C(=O)O)C(Cl)c1ccc(N)cc1 + hydrogen chloride, Cl: -1.277 | -1.227 | 20.7
C[Si](C)(C)C(Cc1ccc(N)cc1)C(=O)O + methane, C -> CC(Cc1ccc(N)cc1)[Si](C)(C)C + formic acid, O=CO: 0.593 | 0.517 | -8.7
CC(C)(C)CCc1cccc(O)c1 + nitric acid, O[N+](=O)[O-] -> CC(C)(C)CCc1cccc(O)c1[N+](=O)[O-] + water, O: -1.331 | -1.219 | 20.6
CC(C)(C)CCc1cccc(O)c1 + chlorine, ClCl -> CC(C)(CCl)CCc1cccc(O)c1 + hydrogen chloride, Cl: -1.273 | -1.236 | 20.9